Distorted molecules, calculated positions (Å) and forces (kcal/mol/Å, ±0.2). Atoms in the order of the SMILES, hydrogens last

# CC[C@@H]1C=CCC[C@H]1N(C)C

Energy above the relaxed shape: 107.6 kcal/mol

atom x y z Fx Fy Fz
C1 0.305 2.132 1.898 -147.3 -159.8 -122.1
C2 0.631 2.195 0.276 -130.1 -178.9 127.4
C3 -0.257 1.000 -0.448 49.0 111.9 -26.1
C4 -1.721 1.346 -0.384 -37.6 -50.8 12.8
C5 -2.686 0.338 -0.215 104.7 99.2 -18.6
C6 -2.399 -1.059 -0.259 33.6 -26.3 -69.5
C7 -0.887 -1.284 -0.720 -1.6 -63.7 -30.1
C8 0.142 -0.343 -0.030 -143.4 -16.0 36.1
N9 1.436 -0.657 -0.149 91.7 -4.1 -18.6
C10 1.779 -1.758 0.633 110.6 -25.6 71.9
C11 1.907 -0.843 -1.535 4.2 -137.2 78.6
H12 0.582 1.171 2.328 9.8 3.2 -1.2
H13 -0.924 2.136 2.120 69.3 2.2 -21.1
H14 0.626 2.856 2.383 78.0 153.0 99.5
H15 1.574 2.019 0.276 140.6 -19.4 -22.3
H16 0.285 3.039 0.060 -52.8 162.0 -61.6
H17 0.126 1.191 -1.499 -17.8 -12.2 14.1
H18 -2.044 2.412 -0.434 9.4 -23.4 1.1
H19 -3.627 0.696 -0.223 -75.3 17.4 5.9
H20 -3.137 -1.486 -1.013 24.5 -1.2 21.3
H21 -2.577 -1.474 0.676 -7.0 -28.3 39.0
H22 -0.570 -2.437 -0.546 -19.1 58.8 -8.1
H23 -0.771 -1.111 -1.850 -12.5 -7.5 33.5
H24 -0.184 -0.481 1.026 13.5 10.1 -3.4
H25 1.371 -2.699 0.426 -22.2 -35.9 -27.4
H26 1.669 -1.760 1.767 -9.8 27.4 -28.4
H27 2.954 -1.921 0.591 -49.8 5.8 -5.9
H28 2.966 -0.865 -1.593 23.3 -4.6 8.0
H29 1.511 -1.880 -1.895 13.1 43.8 -1.3
H30 1.621 -0.059 -2.015 -49.0 100.0 -83.3

# Cc1ccc([C@@H]2C[C@H]2C=O)cc1

Energy above the relaxed shape: 14.7 kcal/mol

atom x y z Fx Fy Fz
C1 -2.629 3.069 -0.348 -0.4 -0.4 -0.2
C2 -1.554 2.031 -0.199 -0.5 0.2 0.7
C3 -1.351 1.384 1.024 0.4 -0.4 -0.2
C4 -0.377 0.409 1.163 0.1 0.7 -0.5
C5 0.433 0.046 0.083 2.6 3.4 -1.5
C6 1.477 -0.999 0.267 -18.7 -17.9 -12.3
C7 1.974 -1.825 -0.859 -29.7 -3.5 8.8
C8 0.950 -2.493 0.141 231.8 44.8 64.8
C9 1.696 -3.394 1.139 -31.5 2.6 -15.8
O10 2.837 -3.284 1.532 -8.8 8.3 -9.9
C11 0.242 0.695 -1.132 -1.0 1.0 0.4
C12 -0.741 1.673 -1.269 0.2 -0.4 -0.7
H13 -2.508 3.628 -1.273 0.0 0.1 0.0
H14 -2.614 3.773 0.483 0.1 0.1 0.1
H15 -3.617 2.605 -0.365 0.3 0.2 0.0
H16 -1.965 1.652 1.875 -0.1 0.0 0.1
H17 -0.236 -0.081 2.118 0.0 -0.2 0.1
H18 2.196 -0.821 1.057 -3.8 -5.8 2.7
H19 1.543 -1.680 -1.837 2.5 4.2 -2.0
H20 3.007 -2.135 -0.829 -2.9 -6.3 2.7
H21 0.051 -2.675 -0.109 -143.0 -27.6 -40.6
H22 1.060 -4.217 1.504 2.1 -3.2 3.5
H23 0.872 0.451 -1.976 0.2 -0.1 -0.3
H24 -0.870 2.169 -2.222 0.0 0.0 -0.1

# C[C@@H](C=O)CF

Energy above the relaxed shape: 119.2 kcal/mol

atom x y z Fx Fy Fz
C1 0.504 -0.702 -0.852 205.9 -135.8 -364.4
C2 -0.230 -0.172 0.012 -35.2 -139.4 323.8
C3 0.735 -0.337 1.435 -127.2 285.6 -11.9
O4 0.718 0.730 2.164 26.0 -112.1 -48.1
C5 -0.790 0.998 -0.107 -228.2 118.4 82.0
F6 -1.793 0.960 -1.069 -3.1 -2.8 -28.5
H7 1.323 -0.027 -1.373 -23.1 -21.4 35.2
H8 0.993 -1.743 -0.783 -17.6 37.7 17.4
H9 -0.076 -0.875 -1.879 15.2 2.6 38.6
H10 -0.916 -0.985 0.362 -12.1 17.1 -5.5
H11 1.054 -1.217 1.659 58.2 -128.8 35.2
H12 -0.211 1.749 -0.300 81.2 101.1 -28.8
H13 -1.516 1.336 0.859 60.1 -22.0 -45.1

# CS[C@@H]1C(=O)NC(=O)[C@H]1C1CC1

Energy above the relaxed shape: 36.6 kcal/mol

atom x y z Fx Fy Fz
C1 -2.662 -2.377 0.363 12.7 -58.4 -14.7
S2 -1.051 -2.091 -0.436 -4.9 11.4 4.6
C3 -0.763 -0.333 0.084 -47.1 -19.3 -2.6
C4 -1.837 0.600 -0.641 65.5 -28.1 23.9
O5 -2.977 0.694 -0.346 -41.4 7.8 2.0
N6 -1.146 1.272 -1.629 43.7 -55.4 42.1
C7 0.223 0.963 -1.650 49.7 89.5 -71.2
O8 1.064 1.521 -2.462 -82.6 -63.2 76.0
C9 0.543 0.106 -0.431 3.3 46.7 -35.5
C10 1.318 0.937 0.508 72.3 29.1 79.1
C11 2.916 1.058 0.411 -56.4 -81.9 -30.2
C12 2.324 0.101 1.512 -22.1 67.8 -61.1
H13 -3.371 -1.695 -0.034 -15.9 11.8 -1.1
H14 -2.519 -2.322 1.428 -5.0 5.4 8.3
H15 -2.975 -3.470 0.119 13.6 44.2 6.4
H16 -0.839 -0.299 1.181 -2.8 4.6 -10.0
H17 -1.607 1.882 -2.198 -24.7 43.9 -46.6
H18 1.159 -0.601 -0.892 24.8 -41.2 -0.7
H19 0.796 1.841 1.055 21.9 -45.1 -31.9
H20 3.379 0.515 -0.498 -19.8 25.5 37.2
H21 3.378 1.963 0.665 8.8 23.7 10.8
H22 2.319 -0.943 1.241 5.2 -2.6 14.3
H23 2.343 0.518 2.511 1.2 -16.1 0.9

# O=C(/C=C(\O)[N+](=O)[O-])CCCO

Energy above the relaxed shape: 65.8 kcal/mol

atom x y z Fx Fy Fz
O1 -0.408 0.830 -1.106 -78.2 27.9 -101.2
C2 0.066 0.560 -0.072 95.8 -20.6 103.8
C3 -0.280 1.206 1.220 -56.3 18.9 -30.6
C4 -1.444 2.003 1.213 97.1 -64.9 18.3
O5 -2.199 2.180 0.222 -31.4 -9.1 -93.8
N6 -1.896 2.673 2.397 80.4 -33.6 73.6
O7 -1.110 2.412 3.464 -75.8 33.7 -72.7
O8 -2.864 3.360 2.284 -14.2 16.2 23.2
C9 1.328 -0.337 -0.067 8.5 157.4 -207.5
C10 1.617 -1.013 -1.457 -43.2 -92.8 48.1
C11 0.478 -2.241 -1.555 105.7 29.7 -67.5
O12 0.630 -2.972 -0.428 -32.0 -87.9 34.3
H13 0.336 1.044 2.066 2.8 0.9 14.1
H14 -1.841 1.671 -0.648 -1.2 25.5 55.0
H15 1.342 -0.915 0.633 -2.5 -160.3 178.3
H16 2.204 0.290 0.077 -2.8 16.3 7.3
H17 1.413 -0.433 -2.335 14.8 14.4 -3.5
H18 2.597 -1.627 -1.375 -32.2 35.9 -12.2
H19 0.677 -2.772 -2.553 -1.1 5.7 32.5
H20 -0.438 -1.825 -1.649 -71.0 34.5 -3.0
H21 0.035 -3.806 -0.472 36.7 52.2 3.5

# CC(=O)NC/N=C/C1CCC1

Energy above the relaxed shape: 5.8 kcal/mol

atom x y z Fx Fy Fz
C1 -3.924 -0.994 -0.682 0.2 0.1 0.3
C2 -2.704 -0.146 -0.939 -0.3 0.7 1.0
O3 -1.851 -0.466 -1.747 0.3 -0.1 -0.5
N4 -2.632 1.018 -0.229 -0.2 -0.6 -0.7
C5 -1.427 1.808 -0.263 0.1 0.0 0.4
N6 -0.425 1.244 0.632 -0.2 0.3 0.1
C7 0.591 0.733 0.064 -0.2 -1.5 -0.7
C8 1.684 0.078 0.822 -1.7 -15.1 7.3
C9 2.019 -1.440 0.472 54.4 102.0 -80.7
C10 3.539 -1.012 0.636 -12.8 -10.3 7.9
C11 3.142 0.470 0.475 -7.4 -11.6 -3.1
H12 -4.479 -1.091 -1.612 -0.2 -0.1 -0.4
H13 -4.578 -0.582 0.083 0.1 0.0 -0.1
H14 -3.596 -1.987 -0.384 0.0 0.0 0.0
H15 -3.250 1.132 0.553 -0.1 0.0 0.3
H16 -1.083 1.843 -1.299 0.0 -0.1 -0.1
H17 -1.668 2.813 0.077 0.1 0.1 0.0
H18 0.692 0.739 -1.028 0.0 0.0 -0.1
H19 1.493 0.161 1.890 -0.2 3.0 0.6
H20 1.623 -2.178 1.020 -32.2 -60.1 45.9
H21 1.832 -1.553 -0.627 -1.2 -6.1 22.1
H22 3.857 -1.227 1.655 3.1 1.4 0.3
H23 4.268 -1.422 -0.060 -1.4 -1.0 -0.1
H24 3.625 1.212 1.105 -0.4 -1.1 0.4
H25 3.216 0.784 -0.567 0.1 0.2 -0.1

# O=COCc1cccs1

Energy above the relaxed shape: 12.7 kcal/mol

atom x y z Fx Fy Fz
O1 2.094 1.580 -0.593 -10.6 146.9 146.3
C2 2.097 0.786 -1.376 30.2 -155.9 -156.7
O3 1.060 0.159 -1.973 -22.8 21.4 23.0
C4 -0.201 0.654 -1.410 -31.5 -66.9 -33.9
C5 -0.617 -0.105 -0.177 21.4 32.1 2.6
C6 -0.327 0.277 1.111 -3.0 -8.7 4.9
C7 -0.827 -0.649 2.079 13.2 12.2 -26.4
C8 -1.437 -1.694 1.491 -16.8 -18.6 -16.4
S9 -1.465 -1.562 -0.221 -7.3 -13.2 1.9
H10 2.986 0.348 -1.850 6.0 1.2 1.7
H11 -0.173 1.688 -1.244 5.4 31.3 6.2
H12 -0.931 0.415 -2.226 13.4 10.3 15.2
H13 0.265 1.143 1.350 -0.6 3.9 -0.8
H14 -0.673 -0.597 3.114 2.7 6.2 28.0
H15 -1.922 -2.543 1.935 0.2 -2.0 4.2

# O/C=N/CCCl

Energy above the relaxed shape: 57.1 kcal/mol

atom x y z Fx Fy Fz
O1 -2.430 -1.195 0.670 94.3 -86.7 -36.6
C2 -1.218 -0.976 -0.001 -5.6 48.4 -9.8
N3 -0.825 0.232 -0.321 -107.9 -69.1 80.7
C4 0.411 0.401 -0.774 135.2 -39.0 -72.2
C5 1.549 0.815 0.235 -211.2 53.4 86.1
Cl6 1.833 -0.273 1.596 -1.4 -1.0 -11.7
H7 -2.945 -0.454 0.731 -33.3 76.6 1.3
H8 -0.587 -1.870 -0.348 -32.1 20.8 24.1
H9 0.343 1.234 -1.546 18.8 -27.6 12.7
H10 0.895 -0.665 -1.203 -26.3 55.2 5.1
H11 2.371 1.106 -0.188 107.2 34.6 -54.9
H12 0.847 1.888 0.734 62.4 -65.6 -24.8